Conformers, computed (isolated molecules, atoms numbered as in the SMILES, hydrogens last, from a machine-learned potential, ±0.004 eV)

COC(=O)[C@@H]1O[C@H]1C(F)(F)F

conformer: shape | relative energy (eV)
1: C1-O2-C3-O4 0°; O2-C3-C5-O6 -146°; O6-C7-C8-F9 -78° | 0.000
2: C1-O2-C3-O4 1°; O2-C3-C5-O6 31°; O6-C7-C8-F9 -76° | 0.016
3: C1-O2-C3-O4 -176°; O2-C3-C5-O6 -81°; O6-C7-C8-F9 46° | 0.379

Oc1cccc(/C=N\c2ccnnn2)c1

1: H16-O1-C2-C3 -179°; C5-C6-C7-N8 -150°; C7-N8-C9-C10 91° | 0.000
2: H16-O1-C2-C3 0°; C5-C6-C7-N8 31°; C7-N8-C9-C10 83° | 0.040
3: H16-O1-C2-C3 1°; C5-C6-C7-N8 -23°; C7-N8-C9-C10 121° | 0.042
4: H16-O1-C2-C3 -3°; C5-C6-C7-N8 156°; C7-N8-C9-C10 122° | 0.045

CC(=O)c1cccc2ccc(Cl)cc12

conformer: shape; relative energy (eV)
1: C1-C2-C4-C5 -21°; 0.000
2: C1-C2-C4-C5 135°; 0.084

N#Cc1nnc(/C=N/[C@@H]2N[C@@H]3N[C@@H](B(O)O)CC[C@@H]32)[nH]1

conformer: shape | relative energy (eV)
1: N5-C6-C7-N8 -179°; C7-N8-C9-N10 -137°; N12-C13-B14-O15 -17°; C13-B14-O15-H27 0°; C13-B14-O16-H28 177°; hydrogen bond O15-H···N12 2.26 Å | 0.000
2: N5-C6-C7-N8 -179°; C7-N8-C9-N10 0°; N12-C13-B14-O15 172°; C13-B14-O15-H27 -2°; C13-B14-O16-H28 -178° | 0.094
3: N5-C6-C7-N8 177°; C7-N8-C9-N10 -130°; N12-C13-B14-O15 -23°; C13-B14-O15-H27 2°; C13-B14-O16-H28 -5°; hydrogen bond O15-H···N12 2.24 Å | 0.125
4: N5-C6-C7-N8 180°; C7-N8-C9-N10 -129°; N12-C13-B14-O15 -147°; C13-B14-O15-H27 -176°; C13-B14-O16-H28 179° | 0.178
5: N5-C6-C7-N8 180°; C7-N8-C9-N10 1°; N12-C13-B14-O15 -4°; C13-B14-O15-H27 -179°; C13-B14-O16-H28 179° | 0.200

N#Cc1nnc(/C=N/[C@@H]2N[C@@H]3N[C@H](B(O)O)CC[C@H]32)[nH]1

1: N5-C6-C7-N8 179°; C7-N8-C9-N10 -136°; N12-C13-B14-O15 -160°; C13-B14-O15-H27 -178°; C13-B14-O16-H28 0°; N10 on C11 equatorial; B14 on C13 equatorial; C9 on C19 equatorial; hydrogen bond O16-H···N12 2.24 Å | 0.000
2: N5-C6-C7-N8 -178°; C7-N8-C9-N10 131°; N12-C13-B14-O15 -158°; C13-B14-O15-H27 3°; C13-B14-O16-H28 -1°; N10 on C11 equatorial; B14 on C13 equatorial; C9 on C19 equatorial; hydrogen bond O16-H···N12 2.23 Å | 0.114
3: N5-C6-C7-N8 -180°; C7-N8-C9-N10 176°; N12-C13-B14-O15 -21°; C13-B14-O15-H27 1°; C13-B14-O16-H28 -4°; N10 on C11 equatorial; B14 on C13 equatorial; C9 on C19 equatorial; hydrogen bond O15-H···N12 2.22 Å | 0.212
4: N5-C6-C7-N8 179°; C7-N8-C9-N10 -129°; N12-C13-B14-O15 161°; C13-B14-O15-H27 -4°; C13-B14-O16-H28 1°; N10 on C11 equatorial; B14 on C13 equatorial; C9 on C19 equatorial; hydrogen bond O16-H···N12 2.23 Å | 0.272

O=C(O)C[C@@H]1C=CCC[C@@H]1c1cccs1

1: O1-C2-O3-H16 0°; O1-C2-C4-C5 13°; C2-C4-C5-C6 -175°; C9-C10-C11-C12 116° | 0.000
2: O1-C2-O3-H16 -1°; O1-C2-C4-C5 -14°; C2-C4-C5-C6 -65°; C9-C10-C11-C12 -13° | 0.008
3: O1-C2-O3-H16 -1°; O1-C2-C4-C5 30°; C2-C4-C5-C6 -153°; C9-C10-C11-C12 -34° | 0.036
4: O1-C2-O3-H16 -1°; O1-C2-C4-C5 -9°; C2-C4-C5-C6 -69°; C9-C10-C11-C12 -74° | 0.050